## Reaction thermochemistry (computed, gas phase, 298.15 K, ±3 kJ/mol)

| reaction | type | ΔH (kJ/mol) | Gibbs energy of reaction (kJ/mol) |
| --- | --- | --- | --- |
| C=CN(C)CC(C)(C)C + Br = CC(Br)N(C)CC(C)(C)C | addition of hydrogen bromide to the C=C bond | -84 | -38 |
| C=CN(C)CC(C)(C)C + Br = CN(CCBr)CC(C)(C)C | addition of hydrogen bromide to the C=C bond | -42 | 5 |
| C=CN(C)CC(C)(C)C + O = CC(O)N(C)CC(C)(C)C | addition of water to the C=C bond | -42 | 7 |
| C=CN(C)CC(C)(C)C + O = CN(CCO)CC(C)(C)C | addition of water to the C=C bond | -16 | 34 |